Reaction energies (calculated, gas phase, 298.15 K, ±0.03 eV)

reaction: heat of reaction (eV)
NC(=O)c1cccnc1C=O + nitric acid (O[N+](=O)[O-]) = NC(=O)c1ccc([N+](=O)[O-])nc1C=O + water (O): -1.150
NC(=O)c1cccnc1C=O + water (O) = ammonia (N) + O=Cc1ncccc1C(=O)O: 0.121
NC(=O)c1cccnc1Cl + chlorine (ClCl) = NC(=O)c1ccc(Cl)nc1Cl + hydrogen chloride (Cl): -1.291
NC(=O)c1cccnc1Cl + chlorine (ClCl) = NC(=O)c1cc(Cl)cnc1Cl + hydrogen chloride (Cl): -1.185
NC(=O)c1cccnc1F + water (O) = ammonia (N) + O=C(O)c1cccnc1F: 0.202
NC(=O)c1cccnc1F + nitric acid (O[N+](=O)[O-]) = NC(=O)c1c([N+](=O)[O-])ccnc1F + water (O): -0.821